Distorted molecules: computed positions (Å), displacements from the relaxed shape (Å), forces (eV/Å, ±0.009) and work on the way back, half of force times distance (eV); atoms in the order of the SMILES, hydrogens last

# CC(=O)N[C@H]1C(=O)NC(=O)[C@@H]1CC#N

atom x y z dx dy dz Fx Fy Fz work
C1 2.84 1.79 1.13 0.00 0.00 0.00 0.19 0.18 0.65 0.00
C2 1.82 1.04 0.32 0.00 0.00 0.00 -0.11 1.02 16.04 0.00
O3 1.85 0.99 -0.75 0.00 0.01 0.14 0.70 -0.83 -18.09 1.27
N4 0.83 0.44 1.04 0.00 0.00 0.00 -0.86 -0.34 1.31 0.00
C5 -0.08 -0.48 0.39 0.00 0.00 0.00 0.14 0.06 0.08 0.00
C6 -1.00 -1.05 1.47 0.00 0.00 0.00 0.10 -0.01 0.03 0.00
O7 -0.66 -1.38 2.58 0.00 0.00 0.00 -0.04 -0.02 -0.02 0.00
N8 -2.27 -1.09 0.95 0.00 0.00 0.00 -0.02 0.04 -0.07 0.00
C9 -2.40 -0.45 -0.28 0.00 0.00 0.00 0.01 -0.01 0.05 0.00
O10 -3.42 -0.36 -0.91 0.00 0.00 0.00 -0.02 0.00 -0.02 0.00
C11 -1.03 0.11 -0.65 0.00 0.00 0.00 -0.03 -0.01 0.03 0.00
C12 -0.71 -0.20 -2.12 0.00 0.00 0.00 -0.02 0.01 0.05 0.00
C13 -0.61 -1.64 -2.33 0.00 0.00 0.00 0.01 -0.05 -0.01 0.00
N14 -0.53 -2.79 -2.43 0.00 0.00 0.00 0.00 0.03 0.00 0.00
H15 3.02 2.76 0.67 0.00 0.00 0.00 -0.03 -0.02 0.00 0.00
H16 3.78 1.23 1.10 0.00 0.00 0.00 -0.01 0.00 0.01 0.00
H17 2.55 1.93 2.17 0.00 0.00 0.00 0.09 0.06 0.05 0.00
H18 0.93 0.33 2.03 0.00 0.00 0.00 -0.07 -0.06 -0.03 0.00
H19 0.47 -1.32 -0.04 0.00 0.00 0.00 -0.03 -0.05 -0.02 0.00
H20 -3.05 -1.48 1.45 0.00 0.00 0.00 -0.02 0.00 0.01 0.00
H21 -1.08 1.19 -0.53 0.00 0.00 0.00 -0.01 -0.01 0.01 0.00
H22 -1.51 0.19 -2.75 0.00 0.00 0.00 0.01 0.01 -0.01 0.00
H23 0.24 0.27 -2.38 0.00 0.00 0.00 0.01 0.01 -0.04 0.00

Sum of the work: 1.27 eV. Energy above the relaxed shape: 1.12 eV

# CS(=O)(=O)C[C@H](C=O)S(C)(=O)=O

atom x y z dx dy dz Fx Fy Fz work
C1 -0.76 2.12 2.73 0.00 0.00 0.00 0.00 -0.01 0.00 0.00
S2 0.33 1.00 1.92 0.00 0.00 0.00 -0.04 -0.02 -0.01 0.00
O3 0.48 -0.17 2.74 0.00 0.00 0.00 0.01 0.00 0.00 0.00
O4 1.50 1.72 1.49 0.00 0.00 0.00 0.01 0.02 -0.03 0.00
C5 -0.56 0.53 0.45 0.00 0.00 0.00 -0.17 -0.12 0.10 0.00
C6 0.31 -0.42 -0.35 0.00 0.00 0.00 0.24 1.08 -0.43 0.00
C7 1.49 0.35 -1.04 -0.01 0.09 -0.01 1.98 -6.84 0.58 0.32
O8 2.47 -0.36 -1.37 0.00 0.00 0.00 -2.11 2.33 0.49 0.00
S9 -0.74 -1.11 -1.64 0.00 0.00 0.00 0.09 0.06 0.02 0.00
C10 0.22 -2.42 -2.32 0.00 0.00 0.00 -0.01 0.00 0.02 0.00
O11 -0.91 -0.08 -2.63 0.00 0.00 0.00 -0.01 0.01 -0.01 0.00
O12 -1.89 -1.67 -1.00 0.00 0.00 0.00 0.00 -0.01 0.00 0.00
H13 -0.24 2.45 3.63 0.00 0.00 0.00 0.00 0.00 0.01 0.00
H14 -0.96 2.97 2.08 0.00 0.00 0.00 0.00 0.00 0.00 0.00
H15 -1.68 1.60 2.99 0.00 0.00 0.00 0.01 0.01 0.00 0.00
H16 -0.79 1.44 -0.11 0.00 0.00 0.00 -0.02 0.00 0.00 0.00
H17 -1.49 0.04 0.76 0.00 0.00 0.00 -0.02 0.04 0.04 0.00
H18 0.66 -1.25 0.26 0.00 0.00 0.00 0.22 0.12 -0.07 0.00
H19 1.39 1.34 -1.22 0.00 0.00 0.00 -0.18 3.32 -0.68 0.00
H20 1.17 -2.02 -2.66 0.00 0.00 0.00 0.00 0.01 0.01 0.00
H21 -0.37 -2.80 -3.15 0.00 0.00 0.00 0.00 -0.01 -0.01 0.00
H22 0.36 -3.18 -1.56 0.00 0.00 0.00 0.00 0.00 -0.01 0.00

Sum of the work: 0.32 eV. Energy above the relaxed shape: 0.30 eV

# OB(O)[C@H]1C[C@H]1/C=C/Cc1ccccc1

atom x y z dx dy dz Fx Fy Fz work
O1 -1.11 -1.71 -0.78 -0.03 0.01 0.06 -0.73 -1.98 -0.65 0.02
B2 -0.60 -3.02 -0.68 -0.03 -0.04 -0.01 0.17 1.71 0.49 0.04
O3 -1.36 -4.06 -1.07 -0.01 -0.03 -0.03 -1.71 0.37 -0.70 -0.01
C4 0.79 -3.32 -0.11 -0.05 -0.02 -0.02 0.83 2.87 0.39 0.05
C5 2.01 -2.47 -0.52 -0.03 -0.01 -0.01 0.95 -0.79 0.55 0.01
C6 1.58 -2.38 0.93 0.02 0.00 0.03 -1.23 0.02 -2.29 0.05
C7 0.91 -1.15 1.43 0.00 0.02 -0.01 -0.52 -3.53 1.49 0.04
C8 1.09 0.06 1.06 -0.05 -0.02 0.03 1.71 3.76 -2.06 0.11
C9 0.44 1.30 1.64 -0.04 0.00 0.04 0.18 -0.12 -1.96 0.04
C10 -0.30 2.06 0.52 0.00 0.00 -0.03 0.57 0.19 1.51 0.02
C11 -1.52 1.58 0.06 -0.01 0.01 -0.02 1.09 -0.49 0.70 0.01
C12 -2.20 2.22 -0.90 0.02 -0.02 0.01 -1.30 2.26 -2.27 0.05
C13 -1.72 3.46 -1.43 -0.01 0.04 0.01 -0.16 -1.26 0.34 0.02
C14 -0.50 3.92 -0.96 0.00 -0.01 0.02 -0.35 1.82 -1.17 0.02
C15 0.19 3.27 0.04 -0.01 0.02 0.03 -0.85 -1.23 -0.52 0.02
H16 -0.53 -1.04 -0.47 -0.01 -0.01 0.02 0.77 0.66 0.45 0.00
H17 -2.23 -3.74 -1.41 -0.04 0.00 -0.02 1.16 -0.53 0.43 0.03
H18 1.01 -4.31 0.02 -0.04 0.04 -0.02 0.54 -2.30 0.34 0.06
H19 1.84 -1.63 -1.16 0.00 -0.02 -0.01 -0.08 0.08 0.02 0.00
H20 2.98 -3.00 -0.71 0.02 -0.03 0.00 -1.14 0.49 0.12 0.02
H21 2.15 -2.94 1.63 0.00 -0.02 0.00 0.35 -0.30 0.50 0.00
H22 0.22 -1.33 2.25 0.01 -0.01 -0.01 -0.17 -0.02 0.20 0.00
H23 1.82 0.25 0.22 -0.03 0.00 0.00 -0.80 -0.15 0.89 -0.01
H24 -0.22 0.98 2.42 -0.03 -0.02 0.01 -0.49 0.10 0.59 -0.01
H25 1.22 1.96 2.02 -0.02 0.00 -0.01 0.11 0.04 0.33 0.00
H26 -1.88 0.66 0.45 0.03 0.01 -0.04 -0.36 -0.82 0.38 0.02
H27 -3.15 1.85 -1.30 0.00 0.01 -0.03 0.38 -0.04 0.33 0.01
H28 -2.29 3.96 -2.22 -0.03 0.01 -0.01 0.37 -0.13 0.40 0.01
H29 -0.09 4.88 -1.39 0.02 0.04 0.00 -0.40 -1.02 0.52 0.02
H30 1.12 3.67 0.33 -0.02 0.03 -0.05 1.11 0.35 0.66 0.02

Sum of the work: 0.67 eV. Energy above the relaxed shape: 0.65 eV

# O=C(O)C/C=C\C(=O)OCF

atom x y z dx dy dz Fx Fy Fz work
O1 0.55 -0.52 -3.71 0.08 -0.10 0.06 -2.21 0.89 1.46 0.09
C2 -0.44 -0.29 -2.99 0.04 -0.02 0.07 -0.57 -1.62 -5.27 0.18
O3 -1.74 -0.29 -3.45 0.00 -0.05 0.07 1.41 0.40 -3.09 0.12
C4 -0.54 -0.11 -1.63 -0.08 -0.03 -0.07 2.68 2.99 5.76 0.35
C5 0.92 -0.04 -1.07 -0.01 0.12 -0.06 -4.67 -1.70 -4.15 -0.05
C6 1.19 -0.02 0.14 -0.07 0.02 -0.14 5.54 2.00 9.05 0.81
C7 0.32 0.30 1.26 0.04 0.12 -0.09 -5.07 -2.86 3.34 0.42
O8 -0.93 0.19 1.20 -0.02 -0.12 -0.01 3.12 1.26 -0.50 0.10
O9 0.83 0.26 2.67 -0.06 0.04 0.11 2.08 0.09 -5.94 0.39
C10 -0.11 0.28 3.62 -0.15 -0.09 -0.04 8.67 4.21 3.39 0.91
F11 -0.54 -0.82 3.93 -0.10 0.04 -0.10 -2.06 -6.30 1.94 0.12
H12 -1.65 -0.26 -4.47 0.03 0.11 0.01 -0.38 -0.34 2.12 0.01
H13 -0.90 0.92 -1.29 0.03 0.05 0.04 -0.34 -1.28 -1.05 0.06
H14 -1.17 -0.82 -1.07 -0.06 0.01 0.04 0.30 0.09 -0.45 0.02
H15 1.65 -0.39 -1.68 -0.07 -0.07 0.05 2.05 -0.43 -2.25 0.11
H16 2.31 -0.05 0.58 0.01 0.07 -0.01 -2.35 -0.15 -1.52 0.01
H17 -0.82 0.89 3.42 -0.02 -0.12 0.00 -5.51 4.67 -1.65 0.23
H18 0.67 0.88 4.46 0.01 0.13 -0.01 -2.68 -1.93 -1.19 0.13

Sum of the work: 4.01 eV. Energy above the relaxed shape: 3.99 eV

# O=C/C=C/C=C\C=C/OC(F)(F)F

atom x y z dx dy dz Fx Fy Fz work
O1 -0.74 4.87 -2.90 -0.10 -0.08 -0.12 1.00 -2.53 1.62 0.05
C2 -0.77 3.74 -2.27 0.00 -0.10 0.04 3.43 7.07 -1.10 0.38
C3 0.24 3.30 -1.32 0.02 0.10 0.12 -11.80 -9.21 -1.54 0.67
C4 -0.14 1.84 -0.98 -0.14 -0.12 -0.02 11.32 9.77 3.26 1.41
C5 0.77 1.30 -0.07 -0.16 0.04 0.04 0.79 -4.91 0.31 0.16
C6 0.70 -0.06 0.41 -0.06 -0.08 0.01 -2.35 3.20 -2.77 0.07
C7 -0.61 -0.76 0.04 -0.21 0.06 -0.14 19.35 -9.50 22.18 3.87
C8 -0.66 -2.05 0.89 -0.12 -0.01 0.18 1.63 5.67 -4.51 0.53
O9 0.50 -2.60 1.41 0.05 -0.03 -0.11 -0.34 -0.06 0.64 0.04
C10 0.34 -3.85 1.97 0.12 -0.04 -0.02 -5.67 1.08 -2.19 0.34
F11 1.29 -4.22 2.64 0.04 -0.07 -0.09 2.82 -0.12 2.89 0.07
F12 -0.92 -3.82 2.66 -0.04 0.05 -0.07 2.53 -0.26 -0.28 0.05
F13 0.15 -4.79 1.05 0.07 -0.09 0.04 -0.26 0.06 -0.75 0.03
H14 -1.67 3.38 -2.50 0.00 0.14 0.01 -3.48 -3.30 0.00 0.23
H15 1.09 3.66 -1.36 -0.04 -0.09 -0.14 8.29 3.63 0.46 0.36
H16 -0.95 1.54 -1.26 -0.03 0.07 -0.03 -9.05 -3.54 -2.83 -0.05
H17 1.76 1.71 -0.04 -0.09 -0.08 -0.18 0.20 0.82 0.47 0.08
H18 1.59 -0.45 0.93 0.06 -0.06 -0.10 -1.17 -0.30 -0.13 0.02
H19 -1.15 -0.61 -0.55 0.06 -0.13 -0.11 -15.05 4.73 -15.76 -0.11
H20 -1.46 -2.63 0.69 -0.06 0.04 0.15 -2.19 -2.30 0.04 -0.02

Sum of the work: 8.17 eV. Energy above the relaxed shape: 8.13 eV